Bond strengths, calculated (gas phase, 298.15 K, some bonds left out, ±0.5 kcal/mol)

**CN(CC(C)(C)C)C(=O)CCF**

bond	radicals formed	bond dissociation enthalpy (kcal/mol)
C-F	[CH2]CC(=O)N(C)CC(C)(C)C + fluorine atom ([F])	113.3
C-H	[CH2]C(C)(C)CN(C)C(=O)CCF + hydrogen atom ([H])	101.8
C-H	CN(CC(C)(C)C)C(=O)C[CH]F + hydrogen atom ([H])	100.5
C-H	CN([CH]C(C)(C)C)C(=O)CCF + hydrogen atom ([H])	96.6
C-H	CN(CC(C)(C)C)C(=O)[CH]CF + hydrogen atom ([H])	95.8
C-H	[CH2]N(CC(C)(C)C)C(=O)CCF + hydrogen atom ([H])	91.8
C-N	C[N]C(=O)CCF + [CH2]C(C)(C)C	91.0
C-N	C[N]CC(C)(C)C + O=[C]CCF	90.8
C-C	[CH2]C(=O)N(C)CC(C)(C)C + [CH2]F	88.9
C-N	methyl radical ([CH3]) + CC(C)(C)C[N]C(=O)CCF	88.0
C-C	C[C](C)CN(C)C(=O)CCF + methyl radical ([CH3])	86.7
C-C	CN([C]=O)CC(C)(C)C + [CH2]CF	86.2
C-C	[CH2]N(C)C(=O)CCF + tert-butyl radical (C[C](C)C)	80.3

**CCCC=CCCN**

bond	radicals formed	bond dissociation enthalpy (kcal/mol)
C-H	CCC[C]=CCCN + hydrogen atom ([H])	108.4
C-H	CCCC=[C]CCN + hydrogen atom ([H])	108.2
C-C	[CH]=CCCC + [CH2]CN	101.7
C-H	[CH2]CCC=CCCN + hydrogen atom ([H])	101.6
C-C	[CH2]CC + [CH]=CCCN	100.9
N-H	CCCC=CCC[NH] + hydrogen atom ([H])	100.3
C-H	C[CH]CC=CCCN + hydrogen atom ([H])	98.9
C-H	CCCC=CC[CH]N + hydrogen atom ([H])	92.9
C-C	methyl radical ([CH3]) + [CH2]CC=CCCN	89.7
C-H	CCCC=C[CH]CN + hydrogen atom ([H])	86.6
C-N	[CH2]CC=CCCC + amino radical ([NH2])	86.4
C-H	CC[CH]C=CCCN + hydrogen atom ([H])	85.1
C-C	ethyl radical ([CH2]C) + [CH2]C=CCCN	74.3
C-C	[CH2]C=CCCC + [CH2]N	68.2

**CC(C)(C)c1cc(C#N)[nH]n1**

bond	radicals formed	bond dissociation enthalpy (kcal/mol)
C-C	CC(C)(C)c1c[c][nH]n1 + [C]#N	138.3
C-H	CC(C)(C)c1[c]c(C#N)[nH]n1 + hydrogen atom ([H])	121.2
C-C	tert-butyl radical (C[C](C)C) + N#Cc1c[c]n[nH]1	107.2
N-H	CC(C)(C)C1=N[N]C(C#N)=C1 + hydrogen atom ([H])	104.6
C-H	[CH2]C(C)(C)c1cc(C#N)[nH]n1 + hydrogen atom ([H])	102.6
C-C	methyl radical ([CH3]) + C[C](C)c1cc(C#N)[nH]n1	77.7

**CN(C)c1nc[nH]c1NC(=O)C1(OC(F)(F)F)OCCCO1**

bond	radicals formed	bond dissociation enthalpy (kcal/mol)
C-F	CN(C)c1nc[nH]c1NC(=O)C1(O[C](F)F)OCCCO1 + fluorine atom ([F])	125.4
C-H	CN(C)c1n[c][nH]c1NC(=O)C1(OC(F)(F)F)OCCCO1 + hydrogen atom ([H])	116.0
C-N	CN(C)c1[c][nH]cn1 + [NH]C(=O)C1(OC(F)(F)F)OCCCO1	111.4
C-N	C[N]C + O=C(Nc1[c]nc[nH]1)C1(OC(F)(F)F)OCCCO1	102.2
C-H	CN(C)c1nc[nH]c1NC(=O)C1(OC(F)(F)F)OC[CH]CO1 + hydrogen atom ([H])	100.9
C-H	CN(C)c1nc[nH]c1NC(=O)C1(OC(F)(F)F)O[CH]CCO1 + hydrogen atom ([H])	98.0
C-H	[CH2]N(C)c1nc[nH]c1NC(=O)C1(OC(F)(F)F)OCCCO1 + hydrogen atom ([H])	91.9
C-O	CN(C)c1nc[nH]c1NC(=O)[C]1OCCCO1 + [O]C(F)(F)F	91.3
C-C	CN(C)c1nc[nH]c1N[C]=O + FC(F)(F)O[C]1OCCCO1	84.8
N-H	CN(C)C1=C(NC(=O)C2(OC(F)(F)F)OCCCO2)[N]C=N1 + hydrogen atom ([H])	83.4
C-N	CN(C)c1nc[nH]c1[NH] + O=[C]C1(OC(F)(F)F)OCCCO1	75.7
C-N	methyl radical ([CH3]) + C[N]c1nc[nH]c1NC(=O)C1(OC(F)(F)F)OCCCO1	62.7